Reaction energies, calculated (gas phase, 298.15 K, ±0.02 eV)

reaction: type; reaction enthalpy (eV); ΔG (eV); log10 K
C#CC=CCOO + water, O = C#CC(O)CCOO: addition of water to the C=C bond; -0.318; 0.167; -2.8
C#CC=CCOO + hydrogen chloride, Cl = C#CC(Cl)CCOO: addition of hydrogen chloride to the C=C bond; -0.483; -0.010; 0.2
C#CC=CCOO + methane, C = propyne, C#CC + C=CCOO: exchange of groups with methane; 0.238; 0.191; -3.2
C#CC=CCOO + hydrogen, [H][H] = C#CCCCOO: hydrogenation of the C=C bond; -1.243; -0.811; 13.7
C#CCC=CCOO + chlorine, ClCl = C#CCC=CC(Cl)OO + hydrogen chloride, Cl: chlorination of a saturated carbon; -1.419; -1.385; 23.4
C#CCC=CCOO + bromine, BrBr = C#CCC(Br)C(Br)COO: addition of bromine to the C=C bond; -1.218; -0.670; 11.3
C#CCC=CCOO + methane, C = C#CCC=CC + methyl hydroperoxide, COO: exchange of groups with methane; 0.206; 0.109; -1.8
C#CCC=CCOO + dimethyl sulfide, CSC = C#CCC=CCO + dimethyl sulfoxide, CS(C)=O: oxidation of dimethyl sulfide by the hydroperoxide; -1.942; -1.927; 32.6
C=CC=CCOO + water, O = OCCC=CCOO: addition of water to the C=C bond; -0.254; 0.266; -4.5
C=CC=CCOO + methane, C = ethylene, C=C + CC=CCOO: exchange of groups with methane; 0.365; 0.316; -5.3
C=CC=CCOO + bromine, BrBr = OOCC=CC(Br)CBr: addition of bromine to the C=C bond; -1.078; -0.558; 9.4
C=CC=CCOO + hydrogen chloride, Cl = C=CCC(Cl)COO: addition of hydrogen chloride to the C=C bond; -0.504; -0.039; 0.7
C=CCC=CCOO + hydrogen chloride, Cl = OOCC=CCCCCl: addition of hydrogen chloride to the C=C bond; -0.640; -0.187; 3.2
C=CCC=CCOO + water, O = CC(O)CC=CCOO: addition of water to the C=C bond; -0.608; -0.083; 1.4
C=CCC=CCOO + methane, C = ethylene, C=C + CCC=CCOO: exchange of groups with methane; 0.215; 0.163; -2.8
C=CCC=CCOO = C=CCC=CC=O + water, O: loss of water from the hydroperoxide; -2.676; -3.148; 53.2
CC(=O)CC=CCOO + methane, C = C=CCC(C)=O + CCOO: exchange of groups with methane; 0.284; 0.110; -1.9
CC(=O)CC=CCOO + hydrogen chloride, Cl = CC(=O)CCC(Cl)COO: addition of hydrogen chloride to the C=C bond; -0.663; -0.170; 2.9
CC(=O)CC=CCOO + water, O = CC(=O)CCC(O)COO: addition of water to the C=C bond; -0.439; -0.017; 0.3
CC(=O)CC=CCOO + hydrogen cyanide, C#N = CC(O)(C#N)CC=CCOO: addition of hydrogen cyanide to the carbonyl group; -0.468; 0.014; -0.2
CC(C)(C)C=CCOO + hydrogen bromide, Br = CC(C)(C)CC(Br)COO: addition of hydrogen bromide to the C=C bond; -0.633; -0.143; 2.4
CC(C)(C)C=CCOO + water, O = CC(C)(C)CC(O)COO: addition of water to the C=C bond; -0.395; 0.118; -2.0
CC(C)(C)C=CCOO + methane, C = CC=CC(C)(C)C + methyl hydroperoxide, COO: exchange of groups with methane; 0.222; 0.123; -2.1
CC(C)(C)C=CCOO + bromine, BrBr = CC(C)(C)C(Br)C(Br)COO: addition of bromine to the C=C bond; -1.060; -0.534; 9.0
CC(C)C=CCOO + hydrogen chloride, Cl = CC(C)CC(Cl)COO: addition of hydrogen chloride to the C=C bond; -0.622; -0.139; 2.3
CC(C)C=CCOO + bromine, BrBr = CC(C)C(Br)C(Br)COO: addition of bromine to the C=C bond; -1.153; -0.582; 9.8
CC(C)C=CCOO + water, O = CC(C)C(O)CCOO: addition of water to the C=C bond; -0.454; 0.101; -1.7
CC(C)C=CCOO + 1,3-butadiene, C=CC=C = CC(C)C1CC=CCC1COO: Diels-Alder reaction with 1,3-butadiene; -1.599; -0.932; 15.8
CCC=CCOO + chlorine, ClCl = CCC=CC(Cl)OO + hydrogen chloride, Cl: chlorination of a saturated carbon; -1.441; -1.399; 23.6
CCC=CCOO + hydrogen bromide, Br = CCC(Br)CCOO: addition of hydrogen bromide to the C=C bond; -0.793; -0.311; 5.3
CCC=CCOO + water, O = CCC(O)CCOO: addition of water to the C=C bond; -0.519; 0.050; -0.8
CCC=CCOO = CCC=CC=O + water, O: loss of water from the hydroperoxide; -2.699; -3.145; 53.2
COCC=CCOO + hydrogen, [H][H] = COCCCCOO: hydrogenation of the C=C bond; -1.336; -0.935; 15.8
COCC=CCOO + chlorine, ClCl = COCC=CC(Cl)OO + hydrogen chloride, Cl: chlorination of a saturated carbon; -1.362; -1.396; 23.6
COCC=CCOO + methane, C = CC=CCOC + methyl hydroperoxide, COO: exchange of groups with methane; 0.251; 0.083; -1.4
COCC=CCOO + chlorine, ClCl = OOCC=CCOCCl + hydrogen chloride, Cl: chlorination of a saturated carbon; -1.342; -1.371; 23.2
CP(C)C=CCOO + hydrogen chloride, Cl = CP(C)C(Cl)CCOO: addition of hydrogen chloride to the C=C bond; -0.608; -0.187; 3.2
CP(C)C=CCOO + hydrogen, [H][H] = CP(C)C=CCO + water, O: reduction of the hydroperoxide with hydrogen; -3.231; -3.386; 57.2
CP(C)C=CCOO + hydrogen bromide, Br = CP(C)C(Br)CCOO: addition of hydrogen bromide to the C=C bond; -0.700; -0.279; 4.7
CP(C)C=CCOO + hydrogen bromide, Br = CP(C)CC(Br)COO: addition of hydrogen bromide to the C=C bond; -0.697; -0.262; 4.4
CS(=O)C=CCOO + methane, C = CC=CS(C)=O + methyl hydroperoxide, COO: exchange of groups with methane; 0.224; 0.053; -0.9
CS(=O)C=CCOO + methane, C = C=CS(C)=O + CCOO: exchange of groups with methane; 0.229; 0.067; -1.1
CS(=O)C=CCOO + chlorine, ClCl = O=S(C=CCOO)CCl + hydrogen chloride, Cl: chlorination of a saturated carbon; -1.007; -1.061; 17.9
CS(=O)C=CCOO + hydrogen bromide, Br = CS(=O)CC(Br)COO: addition of hydrogen bromide to the C=C bond; -0.892; -0.430; 7.3
N#CCC=CCOO + water, O = N#CCCC(O)COO: addition of water to the C=C bond; -0.581; -0.088; 1.5
N#CCC=CCOO + hydrogen chloride, Cl = N#CCCC(Cl)COO: addition of hydrogen chloride to the C=C bond; -0.743; -0.204; 3.5
N#CCC=CCOO + water, O = NC(=O)CC=CCOO: addition of water to the C≡N bond; -0.823; -0.273; 4.6
N#CCC=CCOO + hydrogen, [H][H] = N#CCC=CCO + water, O: reduction of the hydroperoxide with hydrogen; -3.290; -3.382; 57.2